**Geometry (computed, gas phase, Å, at the energy minimum)**

**N[C@@H]1CC(=O)N(CO)C1, C5H10N2O2**

19
N[C@@H]1CC(=O)N(CO)C1 C5H10N2O2
H 1.267 1.235 2.662
H 1.135 2.234 0.329
H 0.080 -1.687 1.145
H 1.825 1.162 -0.893
C 1.284 0.116 0.953
H -1.436 -0.468 -2.763
H 2.327 -0.176 1.050
C 0.448 -1.025 0.365
H -2.604 -0.278 -0.885
N 0.781 0.431 2.286
C -0.268 0.939 -0.690
C 1.091 1.230 -0.086
O -1.460 -1.294 -2.269
O -0.915 1.639 -1.447
H -1.975 -1.877 -0.412
H -0.199 0.686 2.233
H 1.016 -1.607 -0.367
N -0.646 -0.307 -0.274
C -1.750 -0.952 -0.936

Rotational constants (GHz): 2.893, 1.264, 1.023

**CC(=O)C/C=C\C=C\OC(F)(F)F, C8H9F3O2**

22
CC(=O)C/C=C\C=C\OC(F)(F)F C8H9F3O2
H -0.289 3.595 1.636
O -1.262 -2.672 0.489
H -0.628 1.493 -1.444
C -1.223 -3.950 0.916
F -0.564 -4.074 2.069
H 2.172 -0.756 -0.280
C 1.279 -0.191 -0.521
F -0.624 -4.755 0.038
H -0.183 1.845 1.295
C 0.015 -0.855 -0.266
H -1.538 2.776 0.673
C 0.337 1.997 -1.399
H -0.919 -0.359 -0.493
C 1.434 1.042 -1.027
C -0.471 2.819 0.900
H 0.547 2.450 -2.366
H 0.834 -2.668 0.518
O 0.851 4.168 -0.557
F -2.462 -4.358 1.089
C -0.034 -2.082 0.251
C 0.287 3.116 -0.367
H 2.440 1.419 -1.154

Rotational constants (GHz): 2.157, 0.239, 0.228

**CNc1nncc(B(O)OC#N)n1, C5H6BN5O2**

19
CNc1nncc(B(O)OC#N)n1 C5H6BN5O2
H -1.627 -1.783 2.024
H 1.175 -1.796 -0.207
C -1.342 -0.963 2.682
H -0.277 -1.047 2.893
N -0.208 -0.034 0.318
H -2.318 0.935 2.510
O 1.918 -0.001 -2.708
N -1.509 1.973 0.522
C -0.104 1.727 -1.261
H 0.280 2.171 -2.166
C 0.299 0.479 -0.815
N 3.568 -1.315 -3.960
H -1.894 -1.048 3.612
C 2.787 -0.722 -3.344
C -1.096 0.746 0.942
N -1.006 2.455 -0.583
B 1.338 -0.452 -1.525
O 1.668 -1.643 -1.023
N -1.650 0.317 2.088

Rotational constants (GHz): 1.780, 0.427, 0.345

**NC(=O)c1c(N)coc1C(F)(F)F, C6H5F3N2O2**

18
NC(=O)c1c(N)coc1C(F)(F)F C6H5F3N2O2
C 0.461 -0.826 -0.585
F 2.694 -0.252 -1.023
N -2.605 0.867 0.098
H 1.885 0.099 1.677
H 1.719 1.693 2.331
C -0.205 0.164 0.083
H -2.381 -1.390 -1.855
C 1.895 -1.245 -0.627
C -1.568 0.084 -0.376
N 1.429 0.991 1.675
O -0.359 -1.502 -1.401
H -2.272 1.751 0.454
F 2.334 -1.618 0.595
O -0.388 2.230 1.179
F 2.075 -2.272 -1.441
C 0.265 1.208 1.023
C -1.602 -0.945 -1.267
H -3.376 0.964 -0.540

Rotational constants (GHz): 1.212, 0.702, 0.487

**C=CC/C=C/[C@@H](CC)OC=C, C10H16O**

27
C=CC/C=C/[C@@H](CC)OC=C C10H16O
H 1.210 -0.842 -3.126
C -0.200 2.456 -0.999
H 0.244 -3.129 -1.309
H -2.102 1.254 3.098
H -0.163 3.233 -1.746
C 0.456 2.657 0.144
H -1.049 -0.972 -0.839
H -0.773 -0.829 2.630
O 0.537 1.851 1.229
H -0.330 -3.444 -3.622
C 0.000 -1.127 -0.601
H 1.746 -2.243 -1.059
H 0.707 0.022 3.040
C -0.298 0.154 2.636
H -0.751 1.558 -1.224
C 0.165 -2.507 -3.843
C 0.726 -1.781 -2.878
H 0.189 -2.188 -4.875
H -0.615 2.101 3.517
C -1.094 1.126 3.493
H 1.020 3.563 0.318
C -0.173 0.609 1.191
C 0.721 -2.154 -1.424
H -1.179 0.761 4.516
C 0.563 -0.392 0.356
H -1.172 0.784 0.777
H 1.614 -0.520 0.597

Rotational constants (GHz): 1.760, 0.506, 0.419